Calculated reaction enthalpies from bond strengths (isolated molecules, 298.15 K, bond dissociation enthalpies in kJ/mol, machine-learned potential, ±2 kJ/mol)

C=CC(=C)CCO + chloromethane, CCl → methanol, CO + C=CC(=C)CCCl
Broken: O-C in C=CC(=C)CCO 399, C-Cl in chloromethane, CCl 350
Formed: O-C in methanol, CO 384, C-Cl in C=CC(=C)CCCl 355
ΔH = 749 - 739 = 10 kJ/mol

N#CC1=NCCO1 + chlorine, ClCl → N#CC1=NC(Cl)CO1 + hydrogen chloride, Cl
Broken: C-H in N#CC1=NCCO1 350, Cl-Cl in chlorine, ClCl 242
Formed: C-Cl in N#CC1=NC(Cl)CO1 280, H-Cl in hydrogen chloride, Cl 431
ΔH = 592 - 711 = -119 kJ/mol